Computed conformers (gas phase, atoms numbered as in the SMILES, hydrogens last, ±0.4 kJ/mol):

CN(C)/C(CC1CCC1)=N\O

conformer  shape                                                                         relative energy (kJ/mol)
1          C1-N2-C4-C5 120°; N2-C4-C5-C6 -73°; C4-C5-C6-C7 -169°; C4-N10-O11-H27 -175°   0.0
2          C1-N2-C4-C5 98°; N2-C4-C5-C6 -68°; C4-C5-C6-C7 -168°; C4-N10-O11-H27 -12°     2.4
3          C1-N2-C4-C5 -91°; N2-C4-C5-C6 177°; C4-C5-C6-C7 72°; C4-N10-O11-H27 10°       4.6
4          C1-N2-C4-C5 -134°; N2-C4-C5-C6 82°; C4-C5-C6-C7 -46°; C4-N10-O11-H27 174°     4.6
5          C1-N2-C4-C5 -12°; N2-C4-C5-C6 -179°; C4-C5-C6-C7 -177°; C4-N10-O11-H27 -175°  5.4

CN(C)/C(CC=O)=N/O

conformer  shape                                                                      relative energy (kJ/mol)
1          C1-N2-C4-C5 46°; N2-C4-C5-C6 -100°; C4-C5-C6-O7 122°; C4-N8-O9-H19 176°    0.0
2          C1-N2-C4-C5 -179°; N2-C4-C5-C6 53°; C4-C5-C6-O7 -124°; C4-N8-O9-H19 -180°  1.8

19
CN(C)/C(CC=O)=N/O conformer 1, 0.0 kJ/mol
C -1.73 -0.56 -0.38
N -0.86 -0.08 0.69
C -0.91 -0.92 1.87
C 0.41 0.34 0.31
C 0.52 1.25 -0.88
C 0.93 0.47 -2.11
O 0.29 0.45 -3.13
N 1.41 -0.03 1.02
O 2.60 0.59 0.56
H -1.44 -1.56 -0.71
H -1.70 0.11 -1.24
H -2.75 -0.59 -0.00
H -0.44 -1.90 1.71
H -1.96 -1.07 2.14
H -0.39 -0.43 2.69
H 1.31 1.97 -0.66
H -0.41 1.77 -1.07
H 1.88 -0.09 -2.01
H 3.24 0.28 1.21

19
CN(C)/C(CC=O)=N/O conformer 2, 1.8 kJ/mol
C 0.88 0.95 1.74
N 0.49 0.62 0.38
C 0.15 1.79 -0.42
C -0.33 -0.49 0.25
C -0.74 -0.88 -1.14
C 0.48 -1.02 -2.01
O 0.65 -0.41 -3.04
N -0.62 -1.16 1.31
O -1.32 -2.35 1.01
H 1.64 1.73 1.69
H 1.30 0.08 2.22
H 0.04 1.31 2.34
H -0.76 2.28 -0.06
H 0.03 1.52 -1.47
H 0.98 2.49 -0.35
H -1.25 -1.84 -1.09
H -1.41 -0.15 -1.59
H 1.24 -1.73 -1.64
H -1.46 -2.72 1.88